Tautomers (calculated, gas phase, 298.15 K, ±2 kJ/mol)

tautomer A,tautomer B,ΔH (A to B) (kJ/mol),ΔG (A to B) (kJ/mol)
NC1CCCC(C=O)C1,NC1CCCC(=CO)C1,32,33
NCC1CCCC(C(=O)O)C1,NCC1CCCC(=C(O)O)C1,105,102
NCC1CCCC(C(N)=O)C1,NCC1CCCC(=C(N)O)C1,99,100
NCC1CCCC(C(N)=O)C1,N=C(O)C1CCCC(CN)C1,48,52